## Reaction enthalpies from bond strengths (computed, gas phase, 298.15 K, bond dissociation enthalpies in kJ/mol, machine-learned potential, ±3 kJ/mol)

CS(=O)(=O)c1cccc(C(=O)OCC=O)c1 + hydrogen chloride, Cl → CS(=O)(=O)c1cccc(Cl)c1 + O=CCOC=O
Broken: C-C in CS(=O)(=O)c1cccc(C(=O)OCC=O)c1 457, Cl-H in hydrogen chloride, Cl 431
Formed: C-Cl in CS(=O)(=O)c1cccc(Cl)c1 403, C-H in O=CCOC=O 420
ΔH = 888 - 823 = 65 kJ/mol